**Bond strengths, computed (isolated molecules, 298.15 K, ±2 kJ/mol)**

O=[N+]([O-])c1cc2cccc([N+](=O)[O-])c2[nH]1:

| bond | radicals formed | bond dissociation enthalpy (kJ/mol) |
| --- | --- | --- |
| C-H | O=[N+]([O-])c1[c]c2cccc([N+](=O)[O-])c2[nH]1 + [H] | 512.8 |
| C-H | O=[N+]([O-])c1cc2cc[c]c([N+](=O)[O-])c2[nH]1 + [H] | 485.3 |
| C-H | O=[N+]([O-])c1cc2c[c]cc([N+](=O)[O-])c2[nH]1 + [H] | 478.0 |
| C-H | O=[N+]([O-])c1cc2[c]ccc([N+](=O)[O-])c2[nH]1 + [H] | 477.9 |
| N-H | O=[N+]([O-])C1=Cc2cccc([N+](=O)[O-])c2[N]1 + [H] | 439.5 |
| C-N | O=[N+][O-] + O=[N+]([O-])c1cccc2c[c][nH]c12 | 322.5 |
| C-N | O=[N+]([O-])c1cc2ccc[c]c2[nH]1 + O=[N+][O-] | 317.1 |

O=C(C=CC(F)(F)F)CCF:

| bond | radicals formed | bond dissociation enthalpy (kJ/mol) |
| --- | --- | --- |
| C-H | O=C(C=[C]C(F)(F)F)CCF + [H] | 474.6 |
| C-F | [CH2]CC(=O)C=CC(F)(F)F + [F] | 467.6 |
| C-H | O=C([C]=CC(F)(F)F)CCF + [H] | 462.2 |
| C-F | O=C(C=C[C](F)F)CCF + [F] | 456.9 |
| C-C | [CH]=CC(=O)CCF + F[C](F)F | 448.9 |
| C-H | O=C(C=CC(F)(F)F)C[CH]F + [H] | 418.4 |
| C-C | O=[C]CCF + [CH]=CC(F)(F)F | 403.4 |
| C-H | O=C([CH]CF)C=CC(F)(F)F + [H] | 386.8 |
| C-C | [CH2]C(=O)C=CC(F)(F)F + [CH2]F | 354.5 |
| C-C | O=[C]C=CC(F)(F)F + [CH2]CF | 343.7 |

C=COCC(=C)CC#N:

| bond | radicals formed | bond dissociation enthalpy (kJ/mol) |
| --- | --- | --- |
| C-H | [CH]=C(CC#N)COC=C + [H] | 472.5 |
| C-H | [CH]=COCC(=C)CC#N + [H] | 472.0 |
| C-H | C=[C]OCC(=C)CC#N + [H] | 461.8 |
| C-C | [CH2]C(=C)COC=C + [C]#N | 451.5 |
| C-O | [CH]=C + C=C(C[O])CC#N | 423.8 |
| C-C | [CH2]OC=C + C=[C]CC#N | 415.8 |
| C-C | C=[C]COC=C + [CH2]C#N | 392.7 |
| C-H | C=CO[CH]C(=C)CC#N + [H] | 355.6 |
| C-H | C=COCC(=C)[CH]C#N + [H] | 349.2 |
| C-O | C=C[O] + [CH2]C(=C)CC#N | 220.3 |